# Conformers (calculated, gas phase, atoms numbered as in the SMILES, hydrogens last, ±0.004 eV)

## CCc1cnc(OC)nc1/C=N/O

conformer,shape,ΔE (eV)
1,C1-C2-C3-C4 97°; N5-C6-O7-C8 0°; N9-C10-C11-N12 -177°; C11-N12-O13-H24 180°,0.000
2,C1-C2-C3-C4 95°; N5-C6-O7-C8 180°; N9-C10-C11-N12 -171°; C11-N12-O13-H24 -179°,0.003
3,C1-C2-C3-C4 0°; N5-C6-O7-C8 0°; N9-C10-C11-N12 180°; C11-N12-O13-H24 179°,0.034
4,C1-C2-C3-C4 0°; N5-C6-O7-C8 180°; N9-C10-C11-N12 -180°; C11-N12-O13-H24 180°,0.043

## CCc1cnc(OC)nc1/C=N\O

conformer,shape,ΔE (eV)
1,C1-C2-C3-C4 100°; N5-C6-O7-C8 -1°; N9-C10-C11-N12 -1°; C11-N12-O13-H24 1°; hydrogen bond O13-H···N9 1.72 Å,0.000
2,C1-C2-C3-C4 100°; N5-C6-O7-C8 179°; N9-C10-C11-N12 -1°; C11-N12-O13-H24 0°; hydrogen bond O13-H···N9 1.72 Å,0.029

## C[C@@H](CC#N)[C@@H]1CCC[C@@H]2C[C@@H](CC(N)=O)O[C@H]2C1

conformer,shape,ΔE (eV)
1,C1-C2-C3-C4 67°; C1-C2-C6-C7 -169°; C11-C12-C13-C14 50°; C12-C13-C14-N15 74°; C13-C14-N15-H39 -171°; hydrogen bond N15-H···O17 2.25 Å,0.000
2,C1-C2-C3-C4 -64°; C1-C2-C6-C7 -73°; C11-C12-C13-C14 52°; C12-C13-C14-N15 86°; C13-C14-N15-H39 -170°,0.003
3,C1-C2-C3-C4 -60°; C1-C2-C6-C7 75°; C11-C12-C13-C14 -178°; C12-C13-C14-N15 -48°; C13-C14-N15-H39 175°; hydrogen bond N15-H···O17 2.00 Å,0.019
4,C1-C2-C3-C4 64°; C1-C2-C6-C7 176°; C11-C12-C13-C14 49°; C12-C13-C14-N15 89°; C13-C14-N15-H39 -13°,0.023
5,C1-C2-C3-C4 -65°; C1-C2-C6-C7 170°; C11-C12-C13-C14 -179°; C12-C13-C14-N15 -48°; C13-C14-N15-H39 13°; hydrogen bond N15-H···O17 1.99 Å,0.023